Reaction thermochemistry, computed (gas phase, 298.15 K, ±1.5 to 4 kJ/mol)

| reaction | type | ΔH (kJ/mol) | ΔG (kJ/mol) |
| --- | --- | --- | --- |
| fluoromethylacetylene, C#CCF + methane, C = propyne, C#CC + fluoromethane, CF | exchange of groups with methane | 1 | 0 |
| fluoromethylacetylene, C#CCF + methane, C = acetylene, C#C + CCF | exchange of groups with methane | 7 | 7 |
| fluoromethylacetylene, C#CCF + hydrogen, [H][H] = C=CCF | hydrogenation of the C#C bond to C=C | -182 | -144 |
| fluoromethylacetylene, C#CCF + chlorine, ClCl = C#CC(F)Cl + hydrogen chloride, Cl | chlorination of a saturated carbon | -113 | -112 |
| Cn1ccnc1S(C)(=O)=O + chlorine, ClCl = Cn1c(Cl)cnc1S(C)(=O)=O + hydrogen chloride, Cl | chlorination of the aromatic ring | -108 | -106 |
| Cn1ccnc1S(C)(=O)=O + chlorine, ClCl = Cn1cc(Cl)nc1S(C)(=O)=O + hydrogen chloride, Cl | chlorination of the aromatic ring | -113 | -111 |
| Cn1ccnc1S(C)(=O)=O + nitric acid, O[N+](=O)[O-] = Cn1cc([N+](=O)[O-])nc1S(C)(=O)=O + water, O | nitration of the aromatic ring with nitric acid | -113 | -107 |
| Cn1ccnc1S(C)(=O)=O + nitric acid, O[N+](=O)[O-] = Cn1c([N+](=O)[O-])cnc1S(C)(=O)=O + water, O | nitration of the aromatic ring with nitric acid | -99 | -91 |
| CC(=O)C(CO)COc1ccccc1 + nitric acid, O[N+](=O)[O-] = CC(=O)C(CO)COc1cccc([N+](=O)[O-])c1 + water, O | nitration of the aromatic ring with nitric acid | -128 | -123 |
| CC(=O)C(CO)COc1ccccc1 + methylamine, CN = CN=C(C)C(CO)COc1ccccc1 + water, O | imine formation with methylamine | -12 | -8 |
| CC(=O)C(CO)COc1ccccc1 = C=C(COc1ccccc1)C(C)=O + water, O | loss of water | 29 | -20 |
| CC(=O)C(CO)COc1ccccc1 + chlorine, ClCl = CC(=O)C(CO)COc1cccc(Cl)c1 + hydrogen chloride, Cl | chlorination of the aromatic ring | -127 | -125 |
| CC(=O)CCCCN(C)C + methylamine, CN = CN=C(C)CCCCN(C)C + water, O | imine formation with methylamine | 5 | 7 |
| CC(=O)CCCCN(C)C + hydrogen cyanide, C#N = CN(C)CCCCC(C)(O)C#N | addition of hydrogen cyanide to the carbonyl group | -57 | -6 |
| CC(=O)CCCCN(C)C + chlorine, ClCl = CC(=O)C(Cl)CCCN(C)C + hydrogen chloride, Cl | chlorination of a saturated carbon | -124 | -121 |
| CC(=O)CCCCN(C)C + methanol, CO = COC(C)(O)CCCCN(C)C | addition of methanol to the carbonyl group | -29 | 23 |
| O=C(CCC#COC(F)(F)F)Nc1ccccc1 + chlorine, ClCl = O=C(Nc1ccccc1)C(Cl)CC#COC(F)(F)F + hydrogen chloride, Cl | chlorination of a saturated carbon | -117 | -115 |
| O=C(CCC#COC(F)(F)F)Nc1ccccc1 + water, O = aniline, Nc1ccccc1 + O=C(O)CCC#COC(F)(F)F | hydrolysis of the C(=O)-N bond | 11 | -2 |
| O=C(CCC#COC(F)(F)F)Nc1ccccc1 + chlorine, ClCl = O=C(CCC#COC(F)(F)F)Nc1ccc(Cl)cc1 + hydrogen chloride, Cl | chlorination of the aromatic ring | -122 | -119 |
| O=C(CCC#COC(F)(F)F)Nc1ccccc1 + hydrogen, [H][H] = O=C(CCC=COC(F)(F)F)Nc1ccccc1 | hydrogenation of the C#C bond to C=C | -226 | -189 |
| OCc1nccc(C2CC2)n1 + hydrogen, [H][H] = CCCc1ccnc(CO)n1 | opening of the three-membered ring with hydrogen | -141 | -109 |
| OCc1nccc(C2CC2)n1 + chlorine, ClCl = OCc1nc(Cl)cc(C2CC2)n1 + hydrogen chloride, Cl | chlorination of the aromatic ring | -121 | -119 |
| OCc1nccc(C2CC2)n1 + chlorine, ClCl = OCc1ncc(Cl)c(C2CC2)n1 + hydrogen chloride, Cl | chlorination of the aromatic ring | -113 | -112 |
| OCc1nccc(C2CC2)n1 + chlorine, ClCl = OC(Cl)c1nccc(C2CC2)n1 + hydrogen chloride, Cl | chlorination of a saturated carbon | -134 | -130 |
| C#Cc1cc(C(=O)O)[nH]n1 + nitric acid, O[N+](=O)[O-] = C#Cc1n[nH]c(C(=O)O)c1[N+](=O)[O-] + water, O | nitration of the aromatic ring with nitric acid | -96 | -87 |
| C#Cc1cc(C(=O)O)[nH]n1 = C#Cc1cc[nH]n1 + carbon dioxide, O=C=O | loss of carbon dioxide | -17 | -62 |
| C#Cc1cc(C(=O)O)[nH]n1 + chlorine, ClCl = C#Cc1n[nH]c(C(=O)O)c1Cl + hydrogen chloride, Cl | chlorination of the aromatic ring | -100 | -98 |
| O=C1CCC(C2CC2)CC1Cc1ccccc1 + methylamine, CN = CN=C1CCC(C2CC2)CC1Cc1ccccc1 + water, O | imine formation with methylamine | 0 | 5 |
| O=C1CCC(C2CC2)CC1Cc1ccccc1 + hydroxylamine, NO = ON=C1CCC(C2CC2)CC1Cc1ccccc1 + water, O | oxime formation | -44 | -37 |
| O=C1CCC(C2CC2)CC1Cc1ccccc1 + water, O = OC1(O)CCC(C2CC2)CC1Cc1ccccc1 | hydration of the carbonyl group | -28 | 23 |
| O=C1CCC(C2CC2)CC1Cc1ccccc1 + methanol, CO = COC1(O)CCC(C2CC2)CC1Cc1ccccc1 | addition of methanol to the carbonyl group | -40 | 17 |